## Tautomers (calculated, gas phase, 298.15 K, ±0.5 kcal/mol)

| tautomer A | tautomer B | ΔH (A to B) (kcal/mol) | ΔG (A to B) (kcal/mol) | B at equilibrium (%) |
| --- | --- | --- | --- | --- |
| COC(=O)C1C(=O)OCC1[SiH3] | COC(O)=C1C(=O)OCC1[SiH3] | 10.1 | 10.8 | <1 |
| COC(=O)C1C(=O)OCC1[SiH3] | COC(=O)C1=C(O)OCC1[SiH3] | 9.6 | 10.1 | <1 |
| COC(=O)C1COC(=O)C1CN | COC(=O)C1COC(O)=C1CN | 21.1 | 21.4 | <1 |
| COC(=O)C1COC(=O)C1CN | COC(O)=C1COC(O)=C1CN | 41.4 | 41.2 | <1 |
| COC(=O)C1COC(=O)C1CN | COC(O)=C1COC(=O)C1CN | 20.4 | 20.9 | <1 |
| COC1C(=O)OCC1C#N | COC1=C(O)OCC1C#N | 24.9 | 24.4 | <1 |
| COC1C(=O)OCC1C=O | COC1=C(O)OCC1C=O | 24.8 | 24.2 | <1 |
| COC1C(=O)OCC1C=O | COC1C(=O)OCC1=CO | 5.5 | 6.3 | <1 |
| COC1C(=O)OCC1C=O | COC1=C(O)OCC1=CO | 27.9 | 28.1 | <1 |
| COC1C(=O)OCC1[SiH3] | COC1=C(O)OCC1[SiH3] | 27.5 | 26.7 | <1 |
| COCC1C(=O)OCC1C=O | COCC1=C(O)OCC1=CO | 23.9 | 24.4 | <1 |
| COCC1C(=O)OCC1C=O | COCC1C(=O)OCC1=CO | 3.7 | 4.9 | <1 |
| COCC1C(=O)OCC1C=O | COCC1=C(O)OCC1C=O | 21.2 | 20.9 | <1 |
| COCC1C(=O)OCC1F | COCC1=C(O)OCC1F | 18.4 | 18.2 | <1 |
| COCC1COC(=O)C1 | COCC1C=C(O)OC1 | 23.5 | 23.2 | <1 |